# Electron affinities of radicals, computed (gas phase, 298.15 K, from a machine-learned potential, ±0.03 eV)

radical: anion, electron affinity (eV)
N#Cc1cccc([N]C(=O)CC(F)(F)F)c1: N#Cc1cccc([N-]C(=O)CC(F)(F)F)c1, 3.595
N#Cc1cccc(NC(=O)[CH]C(F)(F)F)c1: N#Cc1cccc(NC(=O)[CH-]C(F)(F)F)c1, 3.174
C=C[C](C#N)N=C=O: C=C[C-](C#N)N=C=O, 2.173
[CH2]C(=O)OC([SiH3])CC(C)C: [CH2-]C(=O)OC([SiH3])CC(C)C, 2.016
COc1ccc2c(c1)[N]C(C(C)C)=N2: COc1ccc2nc(C(C)C)[n-]c2c1, 2.832